## Computed bonds broken and formed (isolated molecules, 298.15 K, bond dissociation enthalpies in kcal/mol, ±0.4 kcal/mol)

CC#CC(C)CC + CCl → CC#CC(C)C + CCCl
Broken: C-C in CC#CC(C)CC 77.1, C-Cl in CCl 83.6
Formed: C-C in CC#CC(C)C 77.6, C-Cl in CCCl 84.7
ΔH = 160.7 - 162.3 = -1.6 kcal/mol

CCC(C)Br + Br → CC(Br)CBr + C
Broken: C-C in CCC(C)Br 87.9, Br-H in Br 87.2
Formed: C-Br in CC(Br)CBr 68.8, C-H in C 104.7
ΔH = 175.1 - 173.5 = 1.6 kcal/mol

CCC(C)C#N + O → CO + CCCC#N
Broken: C-C in CCC(C)C#N 82.1, O-H in O 118.6
Formed: C-O in CO 91.8, C-H in CCCC#N 92.9
ΔH = 200.7 - 184.7 = 16.0 kcal/mol